Proton affinities of COC(=O)C1CC1B(O)O (computed, gas phase, 298.15 K, from a machine-learned potential, ±2 kJ/mol)

ion formed              atom  proton affinity (kJ/mol)
COC(=[OH+])C1CC1B(O)O   O     843.3
C[OH+]C(=O)C1CC1B(O)O   O     804.2
COC(=O)C1CC1B(O)[OH2+]  O     790.6